Conformers (computed, isolated molecules, atoms numbered as in the SMILES, hydrogens last, ±0.4 kJ/mol)

**N#CCNC(=O)[C@@H](N)C#N**

conformer: shape, ΔE (kJ/mol)
- 1: C2-C3-N4-C5 -108°; C3-N4-C5-O6 -5°; N4-C5-C7-N8 15°; C5-C7-N8-H15 -157°, 0.00
- 2: C2-C3-N4-C5 116°; C3-N4-C5-O6 3°; N4-C5-C7-N8 19°; C5-C7-N8-H15 -160°, 0.39
- 3: C2-C3-N4-C5 -105°; C3-N4-C5-O6 -3°; N4-C5-C7-N8 -22°; C5-C7-N8-H15 -84°, 2.43

**N#CCNC(=O)[C@@H](N)C(=O)O**

- 1: C2-C3-N4-C5 106°; C3-N4-C5-O6 -1°; N4-C5-C7-N8 -170°; C5-C7-N8-H16 -4°; C5-C7-C9-O10 60°; hydrogen bond N4-H···O10 2.03 Å; hydrogen bond N8-H···O6 2.09 Å; hydrogen bond O11-H···N8 1.87 Å, 0.00
- 2: C2-C3-N4-C5 99°; C3-N4-C5-O6 0°; N4-C5-C7-N8 -170°; C5-C7-N8-H16 -4°; C5-C7-C9-O10 60°; hydrogen bond N4-H···O10 2.03 Å; hydrogen bond N8-H···O6 2.09 Å; hydrogen bond O11-H···N8 1.87 Å, 0.05
- 3: C2-C3-N4-C5 -78°; C3-N4-C5-O6 -7°; N4-C5-C7-N8 -172°; C5-C7-N8-H16 -3°; C5-C7-C9-O10 59°; hydrogen bond N4-H···O10 2.01 Å; hydrogen bond N8-H···O6 2.10 Å; hydrogen bond O11-H···N8 1.87 Å, 0.54
- 4: C2-C3-N4-C5 -111°; C3-N4-C5-O6 -2°; N4-C5-C7-N8 17°; C5-C7-N8-H16 89°; C5-C7-C9-O10 -92°, 16.10
- 5: C2-C3-N4-C5 -96°; C3-N4-C5-O6 -7°; N4-C5-C7-N8 -27°; C5-C7-N8-H16 -95°; C5-C7-C9-O10 -131°; hydrogen bond N4-H···N8 2.16 Å, 18.16

**N#CCNC(=O)[C@@H](N)C1CC1**

- 1: C2-C3-N4-C5 -103°; C3-N4-C5-O6 -6°; N4-C5-C7-N8 -27°; C5-C7-N8-H16 164°; C5-C7-C9-C10 149°, 0.00
- 2: C2-C3-N4-C5 106°; C3-N4-C5-O6 6°; N4-C5-C7-N8 -23°; C5-C7-N8-H16 -79°; C5-C7-C9-C10 151°, 0.33
- 3: C2-C3-N4-C5 101°; C3-N4-C5-O6 7°; N4-C5-C7-N8 -23°; C5-C7-N8-H16 -79°; C5-C7-C9-C10 79°, 0.36
- 4: C2-C3-N4-C5 104°; C3-N4-C5-O6 4°; N4-C5-C7-N8 21°; C5-C7-N8-H16 81°; C5-C7-C9-C10 155°, 5.55
- 5: C2-C3-N4-C5 104°; C3-N4-C5-O6 8°; N4-C5-C7-N8 -19°; C5-C7-N8-H16 -74°; C5-C7-C9-C10 -82°, 6.99

**N#CCNC(=O)[C@@H](N)C1CCC1**

- 1: C2-C3-N4-C5 98°; C3-N4-C5-O6 8°; N4-C5-C7-N8 -20°; C5-C7-N8-H17 160°; C5-C7-C9-C10 65°, 0.00
- 2: C2-C3-N4-C5 92°; C3-N4-C5-O6 10°; N4-C5-C7-N8 -18°; C5-C7-N8-H17 162°; C5-C7-C9-C10 -177°, 2.38
- 3: C2-C3-N4-C5 90°; C3-N4-C5-O6 9°; N4-C5-C7-N8 -17°; C5-C7-N8-H17 161°; C5-C7-C9-C10 57°, 2.50
- 4: C2-C3-N4-C5 118°; C3-N4-C5-O6 1°; N4-C5-C7-N8 13°; C5-C7-N8-H17 -154°; C5-C7-C9-C10 -71°, 2.82
- 5: C2-C3-N4-C5 -100°; C3-N4-C5-O6 -6°; N4-C5-C7-N8 14°; C5-C7-N8-H17 -159°; C5-C7-C9-C10 175°, 3.69